Tautomers, computed (isolated molecules, 298.15 K, ±0.5 kcal/mol)

tautomer A: tautomer B | ΔH (A to B) (kcal/mol) | ΔG (A to B) (kcal/mol)
- C=C(C)C=C(O)Cc1ccc(C#N)cc1: C=C(C)CC(=O)Cc1ccc(C#N)cc1 | -7.0 | -7.1
- C=C(C)CC(O)=Cc1ccc(C#N)cc1: C=C(C)CC(=O)Cc1ccc(C#N)cc1 | -5.7 | -5.8
- CC(C)=CC(=O)Cc1ccc(C#N)cc1: C=C(C)CC(=O)Cc1ccc(C#N)cc1 | 2.2 | 3.1
- CC(C)=CC(O)=Cc1ccc(C#N)cc1: C=C(C)CC(=O)Cc1ccc(C#N)cc1 | -5.1 | -4.9
- CC(C)(C)C=CC=C(O)CC=O: CC(C)(C)CC=CC(=O)CC=O | -7.2 | -7.2
- CC(C)(C)C=CC=C(O)C=CO: CC(C)(C)CC=CC(=O)CC=O | -10.2 | -10.8
- CC(C)(C)CC=CC(O)=CC=O: CC(C)(C)CC=CC(=O)CC=O | 4.7 | 3.6
- CC(C)(C)C=CCC(=O)CC=O: CC(C)(C)CC=CC(=O)CC=O | -3.4 | -3.3
- C=C(O)ON1CCC(Br)C1: CC(=O)ON1CCC(Br)C1 | -22.5 | -23.3
- CC(N=O)c1ccc(C#N)cc1: CC(=NO)c1ccc(C#N)cc1 | -19.2 | -18.8
- CN(C)CN=C(O)C(CO)CCN: CN(C)CNC(=O)C(CO)CCN | -9.2 | -10.3
- CN(C)CNC(O)=C(CO)CCN: CN(C)CNC(=O)C(CO)CCN | -22.4 | -21.8
- NCCOC(O)=C(O)F: NCCOC(=O)C(O)F | -29.5 | -30.4
- NCCOC(O)C(=O)F: NCCOC(=O)C(O)F | -7.5 | -8.5
- C=C(O)OCNc1cccc(-c2ccccc2)c1: CC(=O)OCNc1cccc(-c2ccccc2)c1 | -27.4 | -27.8
- N=C(O)c1cc(CN)n[nH]1: NCc1cc(C(N)=O)[nH]n1 | -12.6 | -13.4
- N=C(O)C1C=C(CN)N=N1: NCc1cc(C(N)=O)[nH]n1 | -41.6 | -42.3
- NCc1cc(C(N)=O)n[nH]1: NCc1cc(C(N)=O)[nH]n1 | 2.2 | 1.8
- N=C(O)c1cc(CN)[nH]n1: NCc1cc(C(N)=O)[nH]n1 | -10.2 | -11.4
- C#CC(N)C(O)=NCCOC: C#CC(N)C(=O)NCCOC | -16.1 | -16.9
- C#CC(=N)C(O)NCCOC: C#CC(N)C(=O)NCCOC | -20.1 | -20.3
- C#CC(N)=C(O)NCCOC: C#CC(N)C(=O)NCCOC | -17.8 | -18.7
- COC(O)=CN=C(O)CC=O: COC(=O)CNC(=O)CC=O | -31.8 | -32.7
- COC(O)=CNC(O)=CC=O: COC(=O)CNC(=O)CC=O | -28.0 | -28.8
- COC(O)=CN=C(O)C=CO: COC(=O)CNC(=O)CC=O | -32.9 | -34.4
- COC(O)=CNC(=O)CC=O: COC(=O)CNC(=O)CC=O | -21.2 | -22.6
- COCC(N)=C(O)NCCO: COCC(N)C(=O)NCCO | -28.7 | -28.1
- COCC(N)C(O)=NCCO: COCC(N)C(=O)NCCO | -14.9 | -15.0
- COC=C(N)C(O)NCCO: COCC(N)C(=O)NCCO | -25.6 | -24.9
- COCC(=N)C(O)NCCO: COCC(N)C(=O)NCCO | -22.9 | -24.4
- C=C(O)c1nc(C2CC2)cs1: CC(=O)c1nc(C2CC2)cs1 | -7.8 | -8.8